# Computed reaction thermochemistry (isolated molecules, 298.15 K, ±0.5 to 1 kcal/mol)

{"reaction": "Cc1ccc(C=COCN)cc1 + chlorine, ClCl = Cc1ccc(C=COC(N)Cl)cc1 + hydrogen chloride, Cl", "type": "chlorination of a saturated carbon", "heat_of_reaction_kcal_per_mol": -31.5, "gibbs_energy_of_reaction_kcal_per_mol": -30.7}
{"reaction": "Cc1ccc(C=COCN)cc1 + methane, C = C=COCN + Cc1ccc(C)cc1", "type": "exchange of groups with methane", "heat_of_reaction_kcal_per_mol": 5.7, "gibbs_energy_of_reaction_kcal_per_mol": 3.4}
{"reaction": "CN(c1ccns1)C1(N)NCCCC(S)O1 + nitric acid, O[N+](=O)[O-] = CN(c1sncc1[N+](=O)[O-])C1(N)NCCCC(S)O1 + water, O", "type": "nitration of the aromatic ring with nitric acid", "heat_of_reaction_kcal_per_mol": -24.2, "gibbs_energy_of_reaction_kcal_per_mol": -22.5}
{"reaction": "CN(c1ccns1)C1(N)NCCCC(S)O1 + chlorine, ClCl = NC1(N(CCl)c2ccns2)NCCCC(S)O1 + hydrogen chloride, Cl", "type": "chlorination of a saturated carbon", "heat_of_reaction_kcal_per_mol": -31.0, "gibbs_energy_of_reaction_kcal_per_mol": -30.5}
{"reaction": "C#CCC(=O)C=CCC#N + hydrogen cyanide, C#N = C#CCC(O)(C#N)C=CCC#N", "type": "addition of hydrogen cyanide to the carbonyl group", "heat_of_reaction_kcal_per_mol": -9.4, "gibbs_energy_of_reaction_kcal_per_mol": 2.1}
{"reaction": "C#CCC(=O)C=CCC#N + methanol, CO = C#CCC(O)(C=CCC#N)OC", "type": "addition of methanol to the carbonyl group", "heat_of_reaction_kcal_per_mol": -8.7, "gibbs_energy_of_reaction_kcal_per_mol": 4.3}
{"reaction": "CC(C)c1ccc(C(N)=O)nc1 + chlorine, ClCl = CC(C)c1cnc(C(N)=O)c(Cl)c1 + hydrogen chloride, Cl", "type": "chlorination of the aromatic ring", "heat_of_reaction_kcal_per_mol": -22.9, "gibbs_energy_of_reaction_kcal_per_mol": -22.3}
{"reaction": "CC(C)c1ccc(C(N)=O)nc1 + methane, C = propane, CCC + Cc1ccc(C(N)=O)nc1", "type": "exchange of groups with methane", "heat_of_reaction_kcal_per_mol": 4.0, "gibbs_energy_of_reaction_kcal_per_mol": 1.5}
{"reaction": "COC(=O)C(N)SC + hydrogen peroxide, OO = COC(=O)C(N)S(C)=O + water, O", "type": "oxidation of the sulfur atom with hydrogen peroxide", "heat_of_reaction_kcal_per_mol": -51.6, "gibbs_energy_of_reaction_kcal_per_mol": -50.0}
{"reaction": "COC(=O)C(N)SC + methane, C = methyl acetate, COC(C)=O + CSCN", "type": "exchange of groups with methane", "heat_of_reaction_kcal_per_mol": 3.7, "gibbs_energy_of_reaction_kcal_per_mol": 0.6}
{"reaction": "C=CC(S)CC(C=C)OC(F)(F)F + water, O = C=CC(CC(S)C(C)O)OC(F)(F)F", "type": "addition of water to the C=C bond", "heat_of_reaction_kcal_per_mol": -12.9, "gibbs_energy_of_reaction_kcal_per_mol": -1.4}
{"reaction": "C=CC(S)CC(C=C)OC(F)(F)F + bromine, BrBr = C=CC(CC(S)C(Br)CBr)OC(F)(F)F", "type": "addition of bromine to the C=C bond", "heat_of_reaction_kcal_per_mol": -29.3, "gibbs_energy_of_reaction_kcal_per_mol": -16.7}
{"reaction": "C#CCC(C)(C)Cl + chlorine, ClCl = C#CC(Cl)C(C)(C)Cl + hydrogen chloride, Cl", "type": "chlorination of a saturated carbon", "heat_of_reaction_kcal_per_mol": -24.8, "gibbs_energy_of_reaction_kcal_per_mol": -24.1}
{"reaction": "C#CCC(C)(C)Cl = C#CC=C(C)C + hydrogen chloride, Cl", "type": "loss of hydrogen chloride", "heat_of_reaction_kcal_per_mol": 12.7, "gibbs_energy_of_reaction_kcal_per_mol": 1.2}
{"reaction": "C#Cc1cscc1C=O + hydrogen cyanide, C#N = C#Cc1cscc1C(O)C#N", "type": "addition of hydrogen cyanide to the carbonyl group", "heat_of_reaction_kcal_per_mol": -10.2, "gibbs_energy_of_reaction_kcal_per_mol": 1.0}
{"reaction": "C#Cc1cscc1C=O + water, O = C#Cc1cscc1C(O)O", "type": "hydration of the carbonyl group", "heat_of_reaction_kcal_per_mol": -4.2, "gibbs_energy_of_reaction_kcal_per_mol": 7.0}